Computed conformers (isolated molecules, atoms numbered as in the SMILES, hydrogens last, from a machine-learned potential, ±0.4 kJ/mol):

CNc1cnc(B(O)O)c(NC(=O)C(=O)c2nnn[nH]2)n1

conformer: shape | energy above the lowest (kJ/mol)
1: C1-N2-C3-C4 174°; N5-C6-B7-O8 -179°; C6-B7-O8-H27 179°; C6-B7-O9-H28 0°; C6-C10-N11-C12 170°; hydrogen bond O9-H···N5 2.26 Å; hydrogen bond N11-H···O8 1.95 Å; hydrogen bond N20-H···O13 2.04 Å | 0.0
2: C1-N2-C3-C4 6°; N5-C6-B7-O8 0°; C6-B7-O8-H27 0°; C6-B7-O9-H28 180°; C6-C10-N11-C12 -180°; hydrogen bond O8-H···N5 2.25 Å; hydrogen bond N11-H···O9 1.94 Å; hydrogen bond N20-H···O13 2.05 Å | 2.4
3: C1-N2-C3-C4 -174°; N5-C6-B7-O8 -153°; C6-B7-O8-H27 1°; C6-B7-O9-H28 -2°; C6-C10-N11-C12 52°; hydrogen bond N20-H···O13 2.08 Å | 27.3
4: C1-N2-C3-C4 -9°; N5-C6-B7-O8 179°; C6-B7-O8-H27 176°; C6-B7-O9-H28 0°; C6-C10-N11-C12 152°; hydrogen bond O9-H···N5 2.23 Å; hydrogen bond N11-H···O8 2.10 Å; hydrogen bond N11-H···N17 2.10 Å | 29.0
5: C1-N2-C3-C4 171°; N5-C6-B7-O8 129°; C6-B7-O8-H27 180°; C6-B7-O9-H28 174°; C6-C10-N11-C12 -35°; hydrogen bond N20-H···O13 2.05 Å | 38.6

C=C/C=C(\CO)C(=O)c1ccc(F)cc1

1: C1-C2-C3-C4 -180°; C3-C4-C5-O6 100°; C4-C5-O6-H22 61°; C3-C4-C7-O8 -149°; C4-C7-C9-C10 -151°; hydrogen bond O6-H···O8 2.14 Å | 0.0
2: C1-C2-C3-C4 176°; C3-C4-C5-O6 138°; C4-C5-O6-H22 67°; C3-C4-C7-O8 153°; C4-C7-C9-C10 148°; hydrogen bond O6-H···O8 2.15 Å | 1.5
3: C1-C2-C3-C4 -38°; C3-C4-C5-O6 92°; C4-C5-O6-H22 62°; C3-C4-C7-O8 -144°; C4-C7-C9-C10 32°; hydrogen bond O6-H···O8 2.29 Å | 9.6
4: C1-C2-C3-C4 177°; C3-C4-C5-O6 69°; C4-C5-O6-H22 69°; C3-C4-C7-O8 151°; C4-C7-C9-C10 150° | 10.9
5: C1-C2-C3-C4 177°; C3-C4-C5-O6 83°; C4-C5-O6-H22 163°; C3-C4-C7-O8 148°; C4-C7-C9-C10 150° | 11.8

CC=C=COC(C)=O

1: C3-C4-O5-C6 179°; C4-O5-C6-C7 180° | 0.0
2: C3-C4-O5-C6 -178°; C4-O5-C6-C7 178° | 0.2

O=[N+]([O-])CNc1cccc(-c2ccccc2)c1

1: O1-N2-C4-N5 151°; N2-C4-N5-C6 -64°; C4-N5-C6-C7 170°; C9-C10-C11-C12 39° | 0.0
2: O1-N2-C4-N5 -153°; N2-C4-N5-C6 66°; C4-N5-C6-C7 13°; C9-C10-C11-C12 39° | 1.5
3: O1-N2-C4-N5 29°; N2-C4-N5-C6 66°; C4-N5-C6-C7 12°; C9-C10-C11-C12 140° | 1.7
4: O1-N2-C4-N5 27°; N2-C4-N5-C6 66°; C4-N5-C6-C7 -170°; C9-C10-C11-C12 39° | 1.7

O=C[C@@H](Cc1ccco1)c1ccc([N+](=O)[O-])cc1

1: O1-C2-C3-C4 -4°; C2-C3-C4-C5 -179°; C3-C4-C5-C6 -116°; C2-C3-C10-C11 -47°; C12-C13-N14-O15 179° | 0.0
2: O1-C2-C3-C4 11°; C2-C3-C4-C5 73°; C3-C4-C5-C6 -84°; C2-C3-C10-C11 -47°; C12-C13-N14-O15 1° | 3.2
3: O1-C2-C3-C4 -18°; C2-C3-C4-C5 -72°; C3-C4-C5-C6 103°; C2-C3-C10-C11 124°; C12-C13-N14-O15 0° | 4.7
4: O1-C2-C3-C4 99°; C2-C3-C4-C5 180°; C3-C4-C5-C6 -115°; C2-C3-C10-C11 120°; C12-C13-N14-O15 179° | 8.1

FC(F)[C@@H]1CCC[C@H]2SCCCNC[C@@H]21

1: F1-C2-C4-C5 -159°; C2 on C4 axial; S9 on C8 equatorial; C14 on C15 equatorial | 0.0
2: F1-C2-C4-C5 75°; C2 on C4 axial; S9 on C8 equatorial; C14 on C15 equatorial | 6.7
3: F1-C2-C4-C5 -57°; C2 on C4 axial; S9 on C8 equatorial; C14 on C15 equatorial | 9.6
4: F1-C2-C4-C5 -153°; C2 on C4 axial; S9 on C8 equatorial; C14 on C15 equatorial | 11.2
5: F1-C2-C4-C5 75°; C2 on C4 axial; S9 on C8 equatorial; C14 on C15 equatorial | 21.6